Electron affinities of radicals, computed (isolated molecules, 298.15 K, ±0.5 kcal/mol)

radical,anion,electron affinity (kcal/mol)
[CH2]C(=O)OCC=CC(F)(F)F,[CH2-]C(=O)OCC=CC(F)(F)F,48.8
[CH2]C(=O)OCC=CC1CC1,[CH2-]C(=O)OCC=CC1CC1,41.5
[CH2]C(=O)OCC=CC1CO1,[CH2-]C(=O)OCC=CC1CO1,44.2
[CH2]C(=O)OCC=CC=O,[CH2-]C(=O)OCC=CC=O,49.4
[CH2]C(=O)OCC=CCCO,[CH2-]C(=O)OCC=CCCO,51.8
CC(=O)OCC=CCC[O],CC(=O)OCC=CCC[O-],48.8
[CH2]C(=O)OCC=CCF,[CH2-]C(=O)OCC=CCF,45.6